Distorted molecules, computed positions (Å), displacements from the relaxed shape (Å), forces (eV/Å, ±0.009) and work on the way back, half of force times distance (eV). Atoms in the order of the SMILES, hydrogens last

N[C@](O)(CCCl)c1cccs1:

Positions:
N1 0.94 1.92 -0.68
C2 0.83 0.58 -0.28
O3 1.91 0.12 0.61
C4 0.87 -0.39 -1.61
C5 0.77 -1.84 -1.15
Cl6 0.80 -2.81 -2.63
C7 -0.25 0.54 0.52
C8 -0.78 -0.33 1.53
C9 -2.00 -0.16 2.03
C10 -2.80 0.66 1.19
S11 -1.90 1.35 0.00
H12 0.90 2.61 -0.08
H13 1.78 2.13 -1.31
H14 1.84 0.68 1.24
H15 -0.18 0.01 -2.21
H16 1.73 -0.16 -2.15
H17 1.54 -2.26 -0.59
H18 -0.14 -1.96 -0.64
H19 0.16 -0.87 1.91
H20 -2.50 -0.74 2.90
H21 -3.74 1.10 1.39

Displacements:
N1 -0.05 -0.02 0.11
C2 -0.02 0.00 0.05
O3 -0.03 0.00 0.15
C4 0.04 -0.06 -0.06
C5 0.08 -0.04 0.05
Cl6 0.12 -0.02 0.05
C7 0.18 0.05 0.04
C8 -0.11 -0.03 -0.04
C9 0.01 0.02 -0.01
C10 -0.05 -0.02 -0.09
S11 -0.07 -0.01 -0.01
H12 -0.07 0.02 -0.05
H13 -0.08 0.08 -0.02
H14 -0.11 0.05 -0.04
H15 -0.19 0.03 -0.01
H16 -0.03 0.02 -0.05
H17 0.02 -0.12 0.00
H18 0.11 0.04 0.04
H19 0.08 0.07 -0.10
H20 -0.10 -0.03 0.01
H21 0.04 0.14 -0.02

Forces:
N1 3.08 -2.34 -6.75
C2 5.39 -0.51 -3.57
O3 0.70 -5.43 -7.05
C4 -3.91 2.01 2.15
C5 -0.44 1.29 -2.23
Cl6 -0.34 -0.63 -0.50
C7 -11.77 -1.30 4.06
C8 8.02 0.21 -1.13
C9 -5.20 -0.78 1.42
C10 1.68 -0.87 1.70
S11 2.83 0.60 -1.36
H12 -0.62 3.60 4.22
H13 -1.73 -0.77 1.18
H14 -0.18 5.44 6.66
H15 3.07 -1.48 1.43
H16 1.11 0.24 -0.83
H17 1.61 0.05 1.20
H18 -1.32 -0.48 0.52
H19 -2.19 0.06 0.17
H20 1.28 1.13 -1.55
H21 -1.07 -0.03 0.26

Work:
N1 0.42
C2 0.14
O3 0.54
C4 0.20
C5 0.10
Cl6 0.03
C7 1.01
C8 0.42
C9 0.04
C10 0.11
S11 0.10
H12 0.05
H13 -0.03
H14 -0.01
H15 0.32
H16 -0.01
H17 -0.01
H18 0.07
H19 0.09
H20 0.09
H21 0.03

Sum of the work: 3.70 eV. Energy above the relaxed shape: 3.72 eV

COC(=O)c1ccc(N[N+](=O)[O-])o1:

Positions:
C1 2.12 2.84 -2.01
O2 1.13 1.82 -1.76
C3 1.21 1.25 -0.42
O4 1.99 1.61 0.30
C5 0.17 0.27 -0.29
C6 -0.95 -0.03 -1.11
C7 -1.72 -0.96 -0.13
C8 -0.98 -1.17 1.02
N9 -1.14 -1.75 2.12
N10 -1.77 -2.98 2.28
O11 -1.49 -3.55 3.22
O12 -2.50 -3.32 1.28
O13 0.24 -0.18 0.97
H14 2.05 3.01 -2.92
H15 2.06 3.69 -1.31
H16 3.14 2.28 -1.97
H17 -1.04 0.23 -2.07
H18 -2.45 -1.61 -0.41
H19 -0.48 -1.71 2.92

Displacements:
C1 -0.04 0.06 0.00
O2 -0.01 0.00 -0.05
C3 -0.01 -0.07 0.05
O4 -0.08 -0.01 -0.04
C5 0.02 -0.09 -0.05
C6 -0.06 0.06 -0.12
C7 -0.10 0.06 0.06
C8 -0.04 -0.11 0.03
N9 -0.03 -0.05 -0.09
N10 -0.08 -0.02 0.01
O11 -0.06 0.05 -0.05
O12 -0.06 -0.06 -0.09
O13 0.11 0.06 -0.02
H14 0.07 -0.07 0.12
H15 -0.03 0.06 0.03
H16 -0.01 -0.05 -0.06
H17 0.07 0.01 -0.07
H18 0.05 -0.04 0.03
H19 -0.13 -0.08 0.04

Forces:
C1 2.53 -4.04 8.16
O2 -0.28 -0.29 1.63
C3 -4.07 0.10 -8.50
O4 5.30 2.08 5.64
C5 -1.82 0.47 -1.10
C6 2.03 -2.55 7.91
C7 3.78 1.72 -0.72
C8 2.05 6.56 -7.22
N9 0.11 -2.98 6.95
N10 -2.18 2.40 -8.51
O11 0.81 -3.64 5.59
O12 1.25 0.58 2.64
O13 -3.83 -3.87 0.19
H14 -1.21 2.40 -8.36
H15 0.07 -0.42 -0.45
H16 -1.34 1.36 0.62
H17 -0.69 0.75 -2.89
H18 -2.17 -1.23 -0.58
H19 -0.34 0.59 -1.01

Work:
C1 0.17
O2 0.04
C3 0.20
O4 0.34
C5 0.01
C6 0.61
C7 0.16
C8 0.51
N9 0.24
N10 -0.02
O11 0.26
O12 0.17
O13 0.33
H14 0.63
H15 0.02
H16 0.05
H17 -0.08
H18 0.04
H19 0.02

Sum of the work: 3.69 eV. Energy above the relaxed shape: 3.66 eV

CC(=O)OC[C@H](O)[C@@H](O)[Si](C)(C)C:

Positions:
C1 4.11 0.11 2.75
C2 3.30 0.15 1.69
O3 3.55 -0.18 0.54
O4 2.30 1.12 1.81
C5 1.43 1.41 0.80
C6 0.44 0.29 0.36
O7 1.08 -0.59 -0.70
C8 -0.78 0.93 -0.29
O9 -0.47 1.90 -1.41
Si10 -2.11 -0.42 -0.92
C11 -1.61 -1.13 -2.71
C12 -2.06 -1.79 0.35
C13 -3.68 0.48 -1.03
H14 5.02 -0.60 2.57
H15 4.38 1.06 3.23
H16 3.52 -0.41 3.57
H17 0.85 2.29 1.05
H18 2.11 1.73 -0.10
H19 0.24 -0.28 1.17
H20 2.01 -0.59 -0.53
H21 -1.29 1.49 0.40
H22 0.12 1.28 -1.99
H23 -1.50 -0.19 -3.50
H24 -2.23 -1.78 -3.02
H25 -0.44 -1.45 -2.64
H26 -1.09 -2.32 0.24
H27 -2.81 -2.67 -0.06
H28 -2.38 -1.54 1.25
H29 -3.98 0.69 -0.07
H30 -3.65 1.31 -1.70
H31 -4.48 -0.24 -1.51

Displacements:
C1 -0.02 0.05 -0.09
C2 0.00 -0.12 0.07
O3 0.02 0.05 0.01
O4 0.05 0.06 -0.05
C5 0.01 -0.02 0.06
C6 -0.05 -0.02 0.07
O7 0.01 -0.08 0.01
C8 0.01 0.05 0.03
O9 -0.01 0.09 -0.05
Si10 -0.09 0.01 0.03
C11 -0.10 -0.13 -0.06
C12 -0.01 0.08 0.10
C13 0.01 0.09 0.01
H14 0.02 -0.06 -0.02
H15 -0.06 0.04 -0.01
H16 -0.02 0.03 -0.03
H17 0.01 0.02 -0.06
H18 0.06 -0.03 -0.02
H19 0.02 0.00 -0.01
H20 0.00 0.01 -0.03
H21 0.00 0.02 -0.05
H22 0.09 -0.03 0.03
H23 0.03 -0.01 -0.13
H24 -0.03 -0.02 -0.01
H25 0.07 -0.02 -0.01
H26 -0.01 0.04 -0.04
H27 -0.02 -0.07 -0.01
H28 -0.08 0.00 -0.01
H29 0.06 0.01 -0.03
H30 -0.01 0.02 -0.05
H31 -0.05 0.04 -0.04

Forces:
C1 4.54 -3.49 7.06
C2 -3.54 4.40 -8.85
O3 -0.19 -1.45 1.40
O4 0.66 -1.68 3.57
C5 0.64 0.66 -4.09
C6 2.89 2.30 -4.39
O7 -1.89 1.03 1.09
C8 -0.20 -1.59 -2.79
O9 1.95 -3.58 -0.10
Si10 2.66 -0.12 -1.45
C11 7.23 7.26 2.25
C12 -0.12 -3.82 -6.49
C13 -1.70 -2.57 -2.89
H14 -1.69 1.71 0.23
H15 -0.10 -0.24 -0.73
H16 0.66 0.46 -0.51
H17 0.24 -0.16 0.43
H18 -1.66 -0.64 1.21
H19 -1.16 -2.04 2.70
H20 0.72 0.10 0.29
H21 -1.01 1.36 1.71
H22 -1.67 2.06 1.42
H23 -0.70 -2.24 1.92
H24 -3.98 -4.71 -2.38
H25 -2.92 0.21 -0.10
H26 -0.48 0.68 0.70
H27 1.43 2.11 1.04
H28 -1.08 1.02 4.60
H29 -1.10 0.98 2.26
H30 0.18 0.76 -0.12
H31 1.37 1.23 1.03

Work:
C1 0.45
C2 0.57
O3 0.03
O4 0.12
C5 0.13
C6 0.25
O7 0.05
C8 0.08
O9 0.17
Si10 0.14
C11 0.90
C12 0.48
C13 0.14
H14 0.07
H15 0.00
H16 -0.01
H17 0.01
H18 0.05
H19 0.03
H20 0.00
H21 0.03
H22 0.08
H23 0.12
H24 -0.12
H25 0.10
H26 0.00
H27 0.09
H28 -0.02
H29 0.06
H30 -0.01
H31 0.03

Sum of the work: 4.04 eV. Energy above the relaxed shape: 4.07 eV

ClCc1ccc[nH]1:

Positions:
Cl1 1.30 0.73 2.65
C2 -0.23 0.45 1.89
C3 -0.10 0.12 0.40
C4 -0.71 0.78 -0.68
C5 -0.41 0.13 -1.88
C6 0.51 -0.86 -1.49
N7 0.65 -0.90 -0.07
H8 -0.69 -0.49 2.40
H9 -0.87 1.30 1.92
H10 -1.44 1.64 -0.63
H11 -0.61 0.32 -2.88
H12 1.09 -1.66 -2.01
H13 1.31 -1.40 0.39

Displacements:
Cl1 -0.07 0.04 0.05
C2 0.01 0.05 0.05
C3 0.02 -0.02 0.01
C4 0.04 0.03 -0.01
C5 -0.08 0.05 -0.02
C6 -0.04 0.04 -0.01
N7 -0.01 -0.04 0.04
H8 -0.03 -0.05 0.02
H9 -0.03 0.02 -0.09
H10 0.01 0.07 -0.03
H11 0.02 0.02 -0.01
H12 -0.02 -0.05 0.05
H13 0.00 0.00 -0.04

Forces:
Cl1 0.83 0.31 0.46
C2 -1.09 -2.91 -1.59
C3 -0.72 1.67 1.02
C4 -1.55 1.11 1.47
C5 2.82 -2.09 1.74
C6 0.78 -1.87 0.60
N7 -2.83 2.40 -4.46
H8 0.54 1.87 -0.61
H9 -0.34 0.45 0.57
H10 0.99 -1.05 0.30
H11 -0.65 0.53 -1.31
H12 -0.89 1.22 0.15
H13 2.12 -1.64 1.66

Work:
Cl1 0.01
C2 0.12
C3 0.02
C4 0.02
C5 0.18
C6 0.06
N7 0.12
H8 0.06
H9 0.02
H10 0.04
H11 -0.01
H12 0.02
H13 0.03

Sum of the work: 0.69 eV. Energy above the relaxed shape: 0.71 eV

C[S@](=O)c1cc(C=O)no1:

Positions:
C1 -0.38 -2.70 0.47
S2 0.38 -1.51 1.55
O3 -0.61 -1.09 2.57
C4 0.37 -0.10 0.40
C5 -0.15 0.95 0.32
C6 0.30 1.60 -0.88
C7 0.03 2.94 -1.35
O8 -0.69 3.71 -0.79
N9 1.08 0.81 -1.54
O10 1.24 -0.37 -0.77
H11 -1.33 -2.31 0.22
H12 -0.47 -3.70 1.14
H13 0.32 -2.84 -0.33
H14 -0.80 1.38 1.11
H15 0.48 3.17 -2.31

Displacements:
C1 -0.05 0.02 -0.04
S2 -0.04 -0.02 -0.04
O3 -0.02 -0.02 -0.01
C4 -0.07 0.10 0.03
C5 0.00 -0.07 -0.07
C6 -0.01 -0.01 -0.06
C7 0.01 0.00 0.02
O8 0.02 -0.02 0.02
N9 -0.02 0.00 -0.05
O10 0.04 -0.02 -0.03
H11 -0.01 0.05 -0.01
H12 -0.06 -0.06 0.05
H13 0.01 0.03 0.02
H14 0.00 -0.05 -0.04
H15 -0.03 0.00 0.02

Forces:
C1 0.91 -2.39 2.45
S2 -0.19 1.37 0.60
O3 0.22 -0.37 -0.14
C4 7.57 -13.87 -1.23
C5 -6.78 12.45 1.23
C6 0.33 -1.25 0.45
C7 -0.09 0.00 -1.12
O8 -0.65 0.75 0.86
N9 0.78 -0.82 0.03
O10 -1.75 1.80 0.99
H11 -1.28 0.22 -0.65
H12 0.17 2.40 -1.67
H13 -0.02 -0.22 -0.59
H14 0.37 -0.20 -0.83
H15 0.41 0.13 -0.39

Work:
C1 0.10
S2 0.02
O3 0.00
C4 0.98
C5 0.48
C6 0.01
C7 0.01
O8 0.01
N9 0.01
O10 0.07
H11 -0.02
H12 0.12
H13 0.01
H14 -0.02
H15 0.01

Sum of the work: 1.77 eV. Energy above the relaxed shape: 1.63 eV